# Calculated reaction enthalpies from bond strengths (gas phase, 298.15 K, bond dissociation enthalpies in kJ/mol, from a machine-learned potential, ±2 kJ/mol)

CCC(Cl)C(=O)OC + hydrogen sulfide (S) -> COC(=O)C(S)Cl + ethane (CC); broken C-C in CCC(Cl)C(=O)OC 345, S-H in hydrogen sulfide (S) 380; formed C-S in COC(=O)C(S)Cl 269, C-H in ethane (CC) 423; ΔH 725 - 692 = 33 kJ/mol